## Heats of reaction, computed (gas phase, 298.15 K, from a machine-learned potential, ±0.02 eV)

reaction: ΔH (eV)
CSCCC(=O)OO + [H][H] = CSCCC(=O)O + O: -3.395
CSCCC(=O)OO + ClCl = CSCC(Cl)C(=O)OO + Cl: -1.117
CSCCC(=O)OO + CSC = CSCCC(=O)O + CS(C)=O: -2.072
CSCCC(=O)OO + C = CCC(=O)OO + CSC: 0.106
CSCCC(=O)OO + ClCl = O=C(CCSCCl)OO + Cl: -1.204
CSCCC(=O)OO + C = CC(=O)OO + CCSC: 0.081
CSCCC(=O)OO + OO = CS(=O)CCC(=O)OO + O: -2.267
CSCCC(C)=O + C = CC + CSCCC=O: 0.443
CSCCC(C)=O + CO = COC(C)(O)CCSC: -0.361
CSCCC(C)=O + CN = CN=C(C)CCSC + O: -0.027
CSCCC(C)=O + C = CC=O + CCCSC: 0.417
CSCCC(C)=O + OO = CC(=O)CCS(C)=O + O: -2.325
CSCCC(C)=O + NO = CSCCC(C)=NO + O: -0.475
CSCCC(C)=O + ClCl = CC(=O)CCSCCl + Cl: -1.240
CSCCC(C)=O + ClCl = CSCC(Cl)C(C)=O + Cl: -1.233
CSCCC(N)=O + OO = CS(=O)CCC(N)=O + O: -2.359
CSCCC(N)=O + ClCl = CSC(Cl)CC(N)=O + Cl: -1.292
CSCCC(N)=O + O = CSCCC(=O)O + N: 0.045
CSCCC(N)=O + ClCl = NC(=O)CCSCCl + Cl: -1.224
CSCCC(N)=O + C = CC(N)=O + CCSC: 0.130
CSCCC(N)=O + C = CCCSC + NC=O: 0.380
CSCCCC#N + O = CSCCCC(N)=O: -0.770
CSCCCC#N + OO = CS(=O)CCCC#N + O: -2.282
CSCCCC#N + C = CCCC#N + CSC: 0.145
CSCCCC#N + ClCl = CSC(Cl)CCC#N + Cl: -1.291
CSCCCC#N + C = CCC#N + CCSC: 0.146
CSCCCC#N + ClCl = CSCC(Cl)CC#N + Cl: -1.234
CSCCCCl = C=CCSC + Cl: 0.618
CSCCCCl + ClCl = CSC(Cl)CCCl + Cl: -1.307
CSCCCCl + ClCl = CSCCC(Cl)Cl + Cl: -1.193
CSCCCCl + O = CSCCCO + Cl: 0.236
CSCCCCl + C = CCCSC + CCl: 0.224
CSCCCCl + OO = CS(=O)CCCCl + O: -2.286
CSCCCCl + C = CCCCl + CSC: 0.151
CSCCCc1ccccc1 + O[N+](=O)[O-] = CSCCCc1ccc([N+](=O)[O-])cc1 + O: -1.352
CSCCCc1ccccc1 + O[N+](=O)[O-] = CSCCCc1ccccc1[N+](=O)[O-] + O: -1.222
CSCCCc1ccccc1 + C = CCCSC + Cc1ccccc1: 0.164
CSCCCc1ccccc1 + ClCl = CSC(Cl)CCc1ccccc1 + Cl: -1.337
CSCCCc1ccccc1 + OO = CS(=O)CCCc1ccccc1 + O: -2.293
CSCCCc1ccccc1 + C = CCSC + CCc1ccccc1: 0.170
CSCCCc1ccccc1 + ClCl = CSCCCc1ccc(Cl)cc1 + Cl: -1.282
CSCCCc1ccccc1 + ClCl = CSCCCc1cccc(Cl)c1 + Cl: -1.288
CSCCCl + ClCl = CSCC(Cl)Cl + Cl: -1.147
CSCCCl + O = CSCCO + Cl: 0.197
CSCCCl + C = CCSC + CCl: 0.197
CSCCCl + OO = CS(=O)CCCl + O: -2.232
CSCCCl + C = CCCl + CSC: 0.126
CSCCF + ClCl = FCCSCCl + Cl: -1.200
CSCCF + OO = CS(=O)CCF + O: -2.258
CSCCF + C = CCSC + CF: 0.239
CSCCF + ClCl = CSCC(F)Cl + Cl: -1.371
CSCCF + C = CCF + CSC: 0.093
CSCCS(C)=O + ClCl = CSCC(Cl)S(C)=O + Cl: -1.214
CSCCS(C)=O + C = CCS(C)=O + CSC: 0.118
CSCCS(C)=O + C = CCSC + CS(C)=O: 0.136
CSCCS(C)=O + ClCl = CS(=O)CCSCCl + Cl: -1.178
CSCCS(C)=O + OO = CS(=O)CCS(C)=O + O: -2.300
CSCCc1ccc(F)cc1 + ClCl = CSCC(Cl)c1ccc(F)cc1 + Cl: -1.314
CSCCc1ccc(F)cc1 + C = CCc1ccc(F)cc1 + CSC: 0.160
CSCCc1ccc(F)cc1 + ClCl = CSC(Cl)Cc1ccc(F)cc1 + Cl: -1.294
CSCCc1ccc(F)cc1 + OO = CS(=O)CCc1ccc(F)cc1 + O: -2.298
CSCCc1ccc(F)cc1 + C = CCSC + Cc1ccc(F)cc1: 0.142
CSCCc1ccc(F)cc1 + ClCl = CSCCc1ccc(F)c(Cl)c1 + Cl: -1.163
CSCCc1ccc(F)cc1 + O[N+](=O)[O-] = CSCCc1ccc(F)c([N+](=O)[O-])c1 + O: -1.008
CSCCc1ccc(F)cc1 + O[N+](=O)[O-] = CSCCc1ccc(F)cc1[N+](=O)[O-] + O: -1.187
C[Si](C)(C)CCCl + O = C[Si](C)(C)CCO + Cl: 0.293
C[Si](C)(C)CCCl + C = CCCl + C[Si](C)(C)C: 0.020
C[Si](C)(C)CCCl + ClCl = C[Si](C)(CCl)CCCl + Cl: -1.124
C[Si](C)(C)CCCl + C = CC[Si](C)(C)C + CCl: 0.244
C[Si](C)(C)CCCl = C=C[Si](C)(C)C + Cl: 0.678
C[Si](C)(C)CCCl + ClCl = C[Si](C)(C)C(Cl)CCl + Cl: -1.212
C[Si](C)(C)CCF + C = CC[Si](C)(C)C + CF: 0.316
C[Si](C)(C)CCF + ClCl = C[Si](C)(C)CC(F)Cl + Cl: -1.390
C[Si](C)(C)CCF + C = CCF + C[Si](C)(C)C: 0.017
C[Si](C)(C)CCF + ClCl = C[Si](C)(C)C(Cl)CF + Cl: -1.204